Distorted molecules, calculated forces (eV/Å, ±0.009) and positions (Å). Atoms in the order of the SMILES, hydrogens last

O=P(O)(O)O[C@H](O)CO

Energy above the relaxed shape: 0.560 eV

O1: force (0.202, -1.291, -0.207); at (0.873, 0.647, 1.704)
P2: force (-1.708, 3.595, 0.640); at (0.885, -0.704, 1.062)
O3: force (1.231, -2.132, 1.209); at (-0.316, -1.608, 1.359)
O4: force (2.667, 0.002, 0.400); at (2.041, -1.621, 1.427)
O5: force (1.035, -0.541, -1.091); at (0.893, -0.510, -0.479)
C6: force (-1.891, 1.112, 0.439); at (0.243, 0.516, -1.191)
O7: force (0.084, -1.447, 0.449); at (0.462, 1.820, -0.661)
C8: force (3.013, 0.464, -3.123); at (-1.312, 0.224, -1.164)
O9: force (-1.510, 1.601, 3.276); at (-1.750, 0.213, 0.095)
H10: force (-1.830, 1.035, -0.608); at (-1.122, -1.212, 1.120)
H11: force (-0.970, -1.042, -0.107); at (2.841, -1.049, 1.571)
H12: force (0.305, -0.001, -0.262); at (0.598, 0.485, -2.207)
H13: force (0.148, 0.370, -0.620); at (0.559, 1.654, 0.317)
H14: force (-0.420, -0.119, 0.282); at (-1.718, 0.995, -1.829)
H15: force (-0.279, -0.164, 0.006); at (-1.446, -0.755, -1.612)
H16: force (-0.078, -1.444, -0.683); at (-1.662, 1.120, 0.500)

Bond to hydrogen, length, relaxed length, force on H away from its neighbour:
O3–H10 0.929 0.973 2.185
O4–H11 0.994 0.961 -1.396
C6–H12 1.077 1.090 0.348
O7–H13 0.997 0.975 -0.656
C8–H14 1.096 1.091 -0.099
C8–H15 1.085 1.088 0.180
O9–H16 0.997 0.963 -1.598

O=C(Cc1ccncc1)SCC1CC1

Energy above the relaxed shape: 1.207 eV

O1: force (-0.009, -0.014, 0.033); at (-0.425, 0.371, -2.041)
C2: force (-0.004, 0.068, -0.043); at (0.627, -0.014, -1.590)
C3: force (0.022, -0.059, 0.001); at (1.792, 0.920, -1.318)
C4: force (-0.026, 0.024, 0.024); at (1.594, 1.570, 0.027)
C5: force (0.018, -0.015, 0.007); at (0.541, 2.456, 0.246)
C6: force (-0.009, 0.013, -0.018); at (0.377, 3.003, 1.511)
N7: force (-0.011, 0.006, 0.014); at (1.175, 2.736, 2.549)
C8: force (0.018, -0.020, -0.035); at (2.178, 1.886, 2.330)
C9: force (-0.012, 0.011, 0.018); at (2.426, 1.281, 1.101)
S10: force (-0.115, -0.067, 0.138); at (0.967, -1.683, -1.121)
C11: force (0.593, 0.932, -2.718); at (-0.678, -2.416, -1.333)
C12: force (3.810, -6.151, 7.007); at (-1.539, -2.311, -0.213)
C13: force (-2.038, 0.468, -1.249); at (-2.966, -2.357, -0.137)
C14: force (-0.953, 2.541, -0.303); at (-2.170, -1.195, 0.395)
H15: force (-0.002, 0.012, -0.015); at (1.797, 1.668, -2.109)
H16: force (-0.014, 0.017, 0.002); at (2.731, 0.368, -1.336)
H17: force (-0.005, 0.003, -0.004); at (-0.145, 2.704, -0.551)
H18: force (0.006, -0.004, -0.004); at (-0.435, 3.692, 1.703)
H19: force (0.008, -0.002, 0.007); at (2.817, 1.674, 3.177)
H20: force (0.009, -0.007, 0.006); at (3.253, 0.594, 0.991)
H21: force (0.403, 0.011, -0.740); at (-1.178, -1.815, -2.092)
H22: force (-0.180, 0.016, 0.253); at (-0.514, -3.418, -1.729)
H23: force (-1.152, 1.992, -2.493); at (-1.060, -3.072, 0.722)
H24: force (-0.564, 0.292, 0.094); at (-3.405, -2.251, -1.118)
H25: force (0.367, -0.265, -0.051); at (-3.544, -2.942, 0.561)
H26: force (0.397, -0.204, -0.060); at (-2.210, -0.998, 1.455)
H27: force (-0.558, 0.401, 0.129); at (-2.078, -0.324, -0.236)

Bond to hydrogen, length, relaxed length, force on H away from its neighbour:
C3–H15 1.089 1.089 0.019
C3–H16 1.089 1.089 -0.021
C5–H17 1.080 1.080 0.007
C6–H18 1.082 1.082 -0.008
C8–H19 1.082 1.082 0.011
C9–H20 1.081 1.081 0.011
C11–H21 1.090 1.090 0.337
C11–H22 1.090 1.090 -0.134
C12–H23 1.297 1.081 -3.391
C13–H24 1.080 1.080 0.173
C13–H25 1.079 1.079 -0.086
C14–H26 1.079 1.079 -0.111
C14–H27 1.079 1.079 0.201

COOC/C=C\Cc1ccccc1

Energy above the relaxed shape: 0.478 eV

C1: force (0.705, -1.330, -2.954); at (-0.085, -1.458, 2.494)
O2: force (-0.189, -0.018, 0.407); at (-1.302, -1.185, 1.822)
O3: force (0.124, 0.059, 0.129); at (-1.847, -2.465, 1.393)
C4: force (1.166, -1.804, -1.333); at (-2.033, -2.326, 0.005)
C5: force (-1.891, -1.290, 2.306); at (-0.712, -2.315, -0.790)
C6: force (2.850, 1.810, -2.224); at (-0.194, -1.276, -1.363)
C7: force (-0.709, -0.884, -0.503); at (-0.739, 0.121, -1.508)
C8: force (0.467, 0.781, 1.114); at (0.173, 1.139, -0.957)
C9: force (0.756, 0.101, 0.134); at (0.012, 1.567, 0.368)
C10: force (-0.069, 0.171, -0.125); at (0.916, 2.474, 0.935)
C11: force (-1.356, -1.561, -1.933); at (1.973, 3.022, 0.212)
C12: force (0.275, -0.462, -0.149); at (2.098, 2.624, -1.135)
C13: force (-0.187, 0.718, 1.199); at (1.229, 1.669, -1.699)
H14: force (-0.527, -0.448, 1.165); at (-0.158, -2.166, 3.273)
H15: force (-0.586, 0.624, 0.705); at (0.636, -1.918, 1.749)
H16: force (0.488, 1.174, 0.673); at (0.272, -0.511, 2.771)
H17: force (0.189, 0.653, 0.470); at (-2.580, -3.248, -0.307)
H18: force (-0.796, 0.990, -0.038); at (-2.619, -1.482, -0.234)
H19: force (0.229, -0.348, -0.237); at (-0.152, -3.223, -0.685)
H20: force (-1.453, 0.071, 0.776); at (0.834, -1.389, -1.860)
H21: force (-0.110, 0.248, 0.203); at (-1.720, 0.162, -1.050)
H22: force (-0.009, -0.119, -0.240); at (-0.891, 0.337, -2.563)
H23: force (-0.133, 0.036, -0.148); at (-0.758, 1.140, 0.996)
H24: force (-0.178, -0.054, 0.377); at (0.791, 2.801, 1.949)
H25: force (0.921, 0.944, 0.720); at (2.621, 3.736, 0.606)
H26: force (-0.359, 0.062, 0.332); at (2.923, 2.982, -1.759)
H27: force (0.379, -0.126, -0.828); at (1.301, 1.368, -2.712)

Bond to hydrogen, length, relaxed length, force on H away from its neighbour:
C1–H14 1.055 1.090 1.197
C1–H15 1.134 1.090 -1.089
C1–H16 1.049 1.088 1.403
C4–H17 1.117 1.090 -0.763
C4–H18 1.055 1.089 1.243
C5–H19 1.072 1.084 0.391
C6–H20 1.147 1.085 -1.645
C7–H21 1.083 1.088 0.195
C7–H22 1.088 1.093 0.210
C9–H23 1.081 1.083 -0.005
C10–H24 1.073 1.081 0.361
C11–H25 1.042 1.081 1.492
C12–H26 1.095 1.082 -0.440
C13–H27 1.059 1.083 0.853

CS[C@H]1C[C@H]1/C=C\c1ccc(F)cc1

Energy above the relaxed shape: 0.599 eV

C1: force (0.575, -0.488, 0.940); at (1.439, 2.325, -1.906)
S2: force (-0.165, -0.021, -0.095); at (2.243, 0.930, -2.738)
C3: force (0.917, 1.692, 0.643); at (0.958, -0.305, -2.597)
C4: force (1.378, -2.405, -0.816); at (1.347, -1.682, -2.416)
C5: force (-0.644, 0.110, 0.314); at (0.727, -0.998, -1.266)
C6: force (0.877, -0.493, -1.588); at (1.544, -0.680, -0.096)
C7: force (-1.034, 0.669, 2.787); at (1.109, -0.389, 1.096)
C8: force (0.828, -0.948, 2.161); at (-0.310, -0.220, 1.510)
C9: force (-0.880, 1.225, -3.391); at (-1.260, 0.400, 0.766)
C10: force (-0.125, -1.043, 3.420); at (-2.581, 0.545, 1.126)
C11: force (-1.011, 1.943, -4.852); at (-2.950, 0.077, 2.467)
F12: force (0.062, -0.034, 0.316); at (-4.230, 0.205, 2.831)
C13: force (0.454, -1.518, 3.583); at (-2.030, -0.485, 3.230)
C14: force (2.180, -0.219, -0.343); at (-0.735, -0.637, 2.793)
H15: force (-0.032, 0.156, -0.546); at (1.239, 2.043, -0.855)
H16: force (-0.220, -0.088, -0.175); at (2.164, 3.143, -1.889)
H17: force (-0.297, 0.201, -0.216); at (0.532, 2.609, -2.406)
H18: force (-1.161, 0.230, -0.796); at (0.103, -0.094, -3.158)
H19: force (-0.688, 0.151, -0.027); at (2.428, -1.896, -2.341)
H20: force (0.176, 0.343, 0.342); at (0.796, -2.456, -2.962)
H21: force (-0.011, 0.047, 0.047); at (-0.306, -1.249, -1.073)
H22: force (0.224, 0.000, -0.148); at (2.611, -0.753, -0.223)
H23: force (-0.322, -0.084, -0.533); at (1.829, -0.264, 1.922)
H24: force (-0.215, -0.284, 1.107); at (-0.985, 0.773, -0.257)
H25: force (-0.598, 0.378, -0.615); at (-3.301, 1.034, 0.532)
H26: force (0.456, 0.295, -1.101); at (-2.336, -0.820, 4.257)
H27: force (-0.728, 0.186, -0.416); at (0.036, -1.062, 3.466)

Bond to hydrogen, length, relaxed length, force on H away from its neighbour:
C1–H15 1.106 1.088 -0.553
C1–H16 1.093 1.087 -0.214
C1–H17 1.074 1.087 0.405
C3–H18 1.044 1.083 1.425
C4–H19 1.105 1.080 -0.704
C4–H20 1.096 1.079 -0.501
C5–H21 1.080 1.081 0.008
C6–H22 1.077 1.083 0.239
C7–H23 1.103 1.085 -0.619
C9–H24 1.123 1.081 -1.155
C10–H25 1.054 1.079 0.931
C13–H26 1.123 1.080 -1.219
C14–H27 1.108 1.082 -0.830

C=C[C@H]1CO[C@H](N=[N+]=[N-])C1

Energy above the relaxed shape: 1.403 eV

C1: force (2.874, -0.015, -5.678); at (-2.225, 0.158, 2.167)
C2: force (-4.538, 1.185, 1.336); at (-0.922, -0.062, 1.761)
C3: force (0.850, 1.097, -1.047); at (-0.413, 0.054, 0.427)
C4: force (-3.118, 2.065, 6.944); at (0.722, 1.136, 0.209)
O5: force (4.144, -1.157, -3.753); at (1.548, 0.656, -0.650)
C6: force (1.904, -2.519, -0.173); at (1.156, -0.564, -1.168)
N7: force (-1.146, -1.543, 2.321); at (0.365, -0.385, -2.405)
N8: force (0.897, 1.525, -1.829); at (0.977, 0.114, -3.306)
N9: force (0.265, -0.172, -0.168); at (1.410, 0.654, -4.204)
C10: force (-0.466, 0.856, -1.174); at (0.304, -1.184, -0.059)
H11: force (0.141, 0.066, -0.069); at (-2.979, 0.374, 1.414)
H12: force (-1.027, -0.415, 4.301); at (-2.590, 0.084, 3.079)
H13: force (2.062, -0.669, 1.761); at (-0.287, -0.250, 2.537)
H14: force (-0.646, -0.217, -0.461); at (-1.188, 0.353, -0.249)
H15: force (0.063, -0.338, -0.303); at (0.293, 2.122, -0.031)
H16: force (-0.804, -0.530, -2.372); at (1.233, 1.336, 1.306)
H17: force (-1.882, 1.625, 0.322); at (2.118, -1.229, -1.399)
H18: force (0.745, -0.311, 0.302); at (0.875, -1.592, 0.744)
H19: force (-0.317, -0.534, -0.259); at (-0.381, -1.915, -0.431)

Bond to hydrogen, length, relaxed length, force on H away from its neighbour:
C1–H11 1.087 1.082 -0.037
C1–H12 0.985 1.080 4.393
C2–H13 1.020 1.086 2.746
C3–H14 1.071 1.091 0.698
C4–H15 1.102 1.088 -0.261
C4–H16 1.227 1.091 -2.543
C6–H17 1.192 1.090 -2.488
C10–H18 1.066 1.091 0.745
C10–H19 1.069 1.087 0.659

CC(=O)C[C@H]1CCC=C1c1cccs1

Energy above the relaxed shape: 1.812 eV

C1: force (0.390, 1.187, -1.058); at (-0.123, 1.060, -3.604)
C2: force (1.858, 0.139, 1.316); at (-0.393, -0.035, -2.638)
O3: force (-0.415, -0.064, -0.008); at (-0.937, -1.071, -2.920)
C4: force (-4.835, 1.981, -0.253); at (0.241, 0.229, -1.233)
C5: force (-0.328, -1.846, -0.656); at (0.032, -0.880, -0.270)
C6: force (0.050, 0.268, -2.187); at (1.086, -2.015, -0.513)
C7: force (-1.626, 0.338, 1.519); at (2.295, -1.698, 0.376)
C8: force (-2.918, 0.047, -2.655); at (1.613, -0.888, 1.491)
C9: force (5.611, -0.834, 1.906); at (0.305, -0.490, 1.097)
C10: force (0.957, 0.823, 3.673); at (-0.450, 0.404, 1.845)
C11: force (-5.048, -1.005, -5.360); at (-1.704, 0.750, 1.701)
C12: force (-2.935, 1.667, 1.605); at (-2.308, 1.606, 2.590)
C13: force (1.502, -1.714, -1.500); at (-1.508, 1.917, 3.627)
S14: force (0.437, -0.335, -1.246); at (0.011, 1.118, 3.476)
H15: force (-0.397, 0.019, -0.086); at (-0.571, 0.828, -4.562)
H16: force (-0.847, 0.093, 0.676); at (0.973, 1.110, -3.845)
H17: force (0.519, -1.063, -0.234); at (-0.485, 2.069, -3.256)
H18: force (2.429, 0.571, -0.453); at (1.204, 0.589, -1.240)
H19: force (1.129, -1.919, -0.567); at (-0.374, 1.200, -0.874)
H20: force (0.312, -0.094, -0.303); at (-1.002, -1.247, -0.347)
H21: force (0.069, 0.248, -0.183); at (0.670, -2.993, -0.247)
H22: force (-0.377, -0.444, 1.760); at (1.351, -1.991, -1.640)
H23: force (0.505, 0.320, -0.373); at (3.060, -1.121, -0.101)
H24: force (0.335, -0.390, -0.248); at (2.727, -2.574, 0.836)
H25: force (0.483, 0.390, 1.122); at (2.057, -0.688, 2.419)
H26: force (1.988, 0.838, 2.265); at (-2.386, 0.372, 0.760)
H27: force (1.715, -0.684, -0.530); at (-3.392, 1.965, 2.615)
H28: force (-0.564, 1.462, 2.057); at (-1.700, 2.435, 4.481)

Bond to hydrogen, length, relaxed length, force on H away from its neighbour:
C1–H15 1.083 1.086 0.236
C1–H16 1.123 1.091 -0.967
C1–H17 1.127 1.090 -1.191
C4–H18 1.028 1.095 2.478
C4–H19 1.204 1.095 -2.293
C5–H20 1.100 1.091 -0.241
C6–H21 1.096 1.089 -0.292
C6–H22 1.158 1.088 -1.808
C7–H23 1.070 1.095 0.700
C7–H24 1.080 1.090 0.345
C8–H25 1.048 1.082 1.273
C11–H26 1.222 1.080 -3.113
C12–H27 1.142 1.080 -1.854
C13–H28 1.017 1.077 2.578